Computed bond strengths (gas phase, 298.15 K, some bonds left out, machine-learned potential, ±2 kJ/mol):

O=C(O)c1ccc(OC(F)(F)F)c2[nH]nnc12:

| bond | radicals formed | bond dissociation enthalpy (kJ/mol) |
| --- | --- | --- |
| C-O | O=[C]c1ccc(OC(F)(F)F)c2[nH]nnc12 + hydroxyl radical ([OH]) | 468 |
| C-C | O=[C]O + FC(F)(F)Oc1cc[c]c2nn[nH]c12 | 452 |
| C-O | O=C(O)c1cc[c]c2[nH]nnc12 + [O]C(F)(F)F | 459 |
| C-O | [O]c1ccc(C(=O)O)c2nn[nH]c12 + F[C](F)F | 314 |
| C-F | O=C(O)c1ccc(O[C](F)F)c2[nH]nnc12 + fluorine atom ([F]) | 532 |
| O-H | [O]C(=O)c1ccc(OC(F)(F)F)c2[nH]nnc12 + hydrogen atom ([H]) | 470 |
| C-H | O=C(O)c1[c]cc(OC(F)(F)F)c2[nH]nnc12 + hydrogen atom ([H]) | 488 |
| C-H | O=C(O)c1c[c]c(OC(F)(F)F)c2[nH]nnc12 + hydrogen atom ([H]) | 481 |
| N-H | O=C(O)c1ccc(OC(F)(F)F)c2c1N=N[N]2 + hydrogen atom ([H]) | 443 |

C=CC(C)(O)OC:

| bond | radicals formed | bond dissociation enthalpy (kJ/mol) |
| --- | --- | --- |
| C-C | vinyl radical ([CH]=C) + CO[C](C)O | 408 |
| C-C | C=C[C](O)OC + methyl radical ([CH3]) | 316 |
| C-O | C=C[C](C)OC + hydroxyl radical ([OH]) | 361 |
| C-O | C=C[C](C)O + methoxy radical (C[O]) | 307 |
| C-O | C=CC(C)([O])O + methyl radical ([CH3]) | 350 |
| C-H | [CH]=CC(C)(O)OC + hydrogen atom ([H]) | 466 |
| C-H | C=[C]C(C)(O)OC + hydrogen atom ([H]) | 463 |
| C-H | [CH2]C(O)(C=C)OC + hydrogen atom ([H]) | 431 |
| O-H | C=CC(C)([O])OC + hydrogen atom ([H]) | 449 |
| C-H | [CH2]OC(C)(O)C=C + hydrogen atom ([H]) | 405 |

C=CCNC(=O)NCC(C)C:

| bond | radicals formed | bond dissociation enthalpy (kJ/mol) |
| --- | --- | --- |
| C-C | vinyl radical ([CH]=C) + [CH2]NC(=O)NCC(C)C | 394 |
| C-N | allyl radical ([CH2]C=C) + CC(C)CNC([NH])=O | 314 |
| C-N | C=CC[NH] + CC(C)CN[C]=O | 393 |
| C-N | C=CCN[C]=O + CC(C)C[NH] | 392 |
| C-N | C=CCNC([NH])=O + [CH2]C(C)C | 381 |
| C-C | [CH2]NC(=O)NCC=C + isopropyl radical (C[CH]C) | 346 |
| C-C | C=CCNC(=O)NC[CH]C + methyl radical ([CH3]) | 373 |
| C-H | [CH]=CCNC(=O)NCC(C)C + hydrogen atom ([H]) | 464 |
| C-H | C=[C]CNC(=O)NCC(C)C + hydrogen atom ([H]) | 457 |
| C-H | C=C[CH]NC(=O)NCC(C)C + hydrogen atom ([H]) | 333 |
| N-H | C=CC[N]C(=O)NCC(C)C + hydrogen atom ([H]) | 426 |
| N-H | C=CCNC(=O)[N]CC(C)C + hydrogen atom ([H]) | 424 |
| C-H | C=CCNC(=O)N[CH]C(C)C + hydrogen atom ([H]) | 398 |
| C-H | C=CCNC(=O)NC[C](C)C + hydrogen atom ([H]) | 409 |
| C-H | [CH2]C(C)CNC(=O)NCC=C + hydrogen atom ([H]) | 425 |

NCCCCCC(=O)O:

| bond | radicals formed | bond dissociation enthalpy (kJ/mol) |
| --- | --- | --- |
| C-N | amino radical ([NH2]) + [CH2]CCCCC(=O)O | 357 |
| C-C | [CH2]N + [CH2]CCCC(=O)O | 342 |
| C-C | [CH2]CN + [CH2]CCC(=O)O | 374 |
| C-C | [CH2]CCN + [CH2]CC(=O)O | 373 |
| C-C | [CH2]CCCN + [CH2]C(=O)O | 361 |
| C-C | [CH2]CCCCN + O=[C]O | 391 |
| C-O | NCCCCC[C]=O + hydroxyl radical ([OH]) | 458 |
| N-H | [NH]CCCCCC(=O)O + hydrogen atom ([H]) | 415 |
| C-H | N[CH]CCCCC(=O)O + hydrogen atom ([H]) | 385 |
| C-H | NC[CH]CCCC(=O)O + hydrogen atom ([H]) | 416 |
| C-H | NCC[CH]CCC(=O)O + hydrogen atom ([H]) | 408 |
| C-H | NCCC[CH]CC(=O)O + hydrogen atom ([H]) | 405 |
| C-H | NCCCC[CH]C(=O)O + hydrogen atom ([H]) | 393 |
| O-H | NCCCCCC([O])=O + hydrogen atom ([H]) | 458 |

COc1ccc(C2CCC([Si](C)(C)C)CC2)cc1:

| bond | radicals formed | bond dissociation enthalpy (kJ/mol) |
| --- | --- | --- |
| C-O | methyl radical ([CH3]) + C[Si](C)(C)C1CCC(c2ccc([O])cc2)CC1 | 265 |
| C-O | methoxy radical (C[O]) + C[Si](C)(C)C1CCC(c2cc[c]cc2)CC1 | 425 |
| C-C | COc1cc[c]cc1 + C[Si](C)(C)C1CC[CH]CC1 | 430 |
| C-Si | COc1ccc(C2CC[CH]CC2)cc1 + C[Si](C)C | 366 |
| C-Si | COc1ccc(C2CCC([Si](C)C)CC2)cc1 + methyl radical ([CH3]) | 388 |
| C-H | [CH2]Oc1ccc(C2CCC([Si](C)(C)C)CC2)cc1 + hydrogen atom ([H]) | 407 |
| C-H | COc1[c]cc(C2CCC([Si](C)(C)C)CC2)cc1 + hydrogen atom ([H]) | 470 |
| C-H | COc1c[c]c(C2CCC([Si](C)(C)C)CC2)cc1 + hydrogen atom ([H]) | 468 |
| C-H | COc1ccc([C]2CCC([Si](C)(C)C)CC2)cc1 + hydrogen atom ([H]) | 381 |
| C-H | COc1ccc(C2[CH]CC([Si](C)(C)C)CC2)cc1 + hydrogen atom ([H]) | 414 |
| C-H | COc1ccc(C2C[CH]C([Si](C)(C)C)CC2)cc1 + hydrogen atom ([H]) | 409 |
| C-H | COc1ccc(C2CC[C]([Si](C)(C)C)CC2)cc1 + hydrogen atom ([H]) | 395 |
| C-H | [CH2][Si](C)(C)C1CCC(c2ccc(OC)cc2)CC1 + hydrogen atom ([H]) | 423 |

CSCC(=O)SCCCO:

| bond | radicals formed | bond dissociation enthalpy (kJ/mol) |
| --- | --- | --- |
| C-S | methyl radical ([CH3]) + O=C(C[S])SCCCO | 308 |
| C-S | C[S] + [CH2]C(=O)SCCCO | 276 |
| C-C | [CH2]SC + O=[C]SCCCO | 315 |
| C-S | CSC[C]=O + OCCC[S] | 322 |
| C-S | CSCC(=O)[S] + [CH2]CCO | 314 |
| C-C | [CH2]SC(=O)CSC + [CH2]CO | 360 |
| C-C | [CH2]CSC(=O)CSC + [CH2]O | 366 |
| C-O | [CH2]CCSC(=O)CSC + hydroxyl radical ([OH]) | 402 |
| C-H | [CH2]SCC(=O)SCCCO + hydrogen atom ([H]) | 401 |
| C-H | CS[CH]C(=O)SCCCO + hydrogen atom ([H]) | 345 |
| C-H | CSCC(=O)S[CH]CCO + hydrogen atom ([H]) | 405 |
| C-H | CSCC(=O)SC[CH]CO + hydrogen atom ([H]) | 414 |
| C-H | CSCC(=O)SCC[CH]O + hydrogen atom ([H]) | 401 |
| O-H | CSCC(=O)SCCC[O] + hydrogen atom ([H]) | 442 |

O=C(O)c1[nH]c(N=Cc2cncnn2)cc1O:

| bond | radicals formed | bond dissociation enthalpy (kJ/mol) |
| --- | --- | --- |
| C-O | O=[C]c1[nH]c(N=Cc2cncnn2)cc1O + hydroxyl radical ([OH]) | 464 |
| C-C | O=[C]O + Oc1[c][nH]c(N=Cc2cncnn2)c1 | 484 |
| C-N | O=C(O)c1[nH][c]cc1O + [N]=Cc1cncnn1 | 431 |
| C-C | [CH]=Nc1cc(O)c(C(=O)O)[nH]1 + [c]1cncnn1 | 442 |
| C-O | O=C(O)c1[c]cc(N=Cc2cncnn2)[nH]1 + hydroxyl radical ([OH]) | 500 |
| N-H | O=C(O)C1=C(O)C=C(N=Cc2cncnn2)[N]1 + hydrogen atom ([H]) | 373 |
| C-H | O=C(O)c1[nH]c(N=[C]c2cncnn2)cc1O + hydrogen atom ([H]) | 431 |
| C-H | O=C(O)c1[nH]c(N=Cc2[c]ncnn2)cc1O + hydrogen atom ([H]) | 446 |
| C-H | O=C(O)c1[nH]c(N=Cc2cn[c]nn2)cc1O + hydrogen atom ([H]) | 464 |
| C-H | O=C(O)c1[nH]c(N=Cc2cncnn2)[c]c1O + hydrogen atom ([H]) | 508 |
| O-H | [O]c1cc(N=Cc2cncnn2)[nH]c1C(=O)O + hydrogen atom ([H]) | 353 |

N#CC(=O)C=CC(O)C#N:

| bond | radicals formed | bond dissociation enthalpy (kJ/mol) |
| --- | --- | --- |
| C-C | [C]#N + N#CC(O)C=C[C]=O | 443 |
| C-C | N#C[C]=O + [CH]=CC(O)C#N | 415 |
| C-C | [CH]=CC(=O)C#N + N#C[CH]O | 365 |
| C-O | N#C[CH]C=CC(=O)C#N + hydroxyl radical ([OH]) | 294 |
| C-C | N#CC(=O)C=C[CH]O + [C]#N | 342 |
| C-H | N#CC(=O)[C]=CC(O)C#N + hydrogen atom ([H]) | 468 |
| C-H | N#CC(=O)C=[C]C(O)C#N + hydrogen atom ([H]) | 468 |
| C-H | N#C[C](O)C=CC(=O)C#N + hydrogen atom ([H]) | 299 |
| O-H | N#CC(=O)C=CC([O])C#N + hydrogen atom ([H]) | 457 |